Bonds broken and formed (calculated, gas phase, 298.15 K, bond dissociation enthalpies in kJ/mol, ±2 kJ/mol):

CCC(N)C(=O)OCC(C)C + [H][H] (hydrogen) -> N (ammonia) + CCCC(=O)OCC(C)C: ΔH -70 kJ/mol
  broken: N-C in CCC(N)C(=O)OCC(C)C 338, H-H in [H][H] (hydrogen) 435
  formed: N-H in N (ammonia) 449, C-H in CCCC(=O)OCC(C)C 394